Calculated effects of one substituent (isolated molecules, 298.15 K, from a machine-learned potential, ±0.5 kcal/mol)

Bond dissociation enthalpy

substituent: molecule; product; bond dissociation enthalpy (kcal/mol)
vinyl: C=CC(C)(C)CC=O; C=C[C](C)C + [CH2]C=O; 65.1
ethynyl: C#CC(C)(C)CC=O; C#C[C](C)C + [CH2]C=O; 68.6
cyano: CC(C)(C#N)CC=O; C[C](C)C#N + [CH2]C=O; 70.8
acetyl: CC(=O)C(C)(C)CC=O; C[C](C)C(C)=O + [CH2]C=O; 71.6
carboxy: CC(C)(CC=O)C(=O)O; C[C](C)C(=O)O + [CH2]C=O; 72.5
dimethylamino: CN(C)C(C)(C)CC=O; C[C](C)N(C)C + [CH2]C=O; 73.4
methylthio: CSC(C)(C)CC=O; CS[C](C)C + [CH2]C=O; 74.9
mercapto: CC(C)(S)CC=O; C[C](C)S + [CH2]C=O; 75.1
amino: CC(C)(N)CC=O; C[C](C)N + [CH2]C=O; 75.7
tert-butyl: CC(C)(C)C(C)(C)CC=O; C[C](C)C(C)(C)C + [CH2]C=O; 76.0
methoxy: COC(C)(C)CC=O; CO[C](C)C + [CH2]C=O; 77.6
isopropyl: CC(C)C(C)(C)CC=O; C[C](C)C(C)C + [CH2]C=O; 77.7
acetamido: CC(=O)NC(C)(C)CC=O; C[C](C)NC(C)=O + [CH2]C=O; 78.4
ethyl: CCC(C)(C)CC=O; CC[C](C)C + [CH2]C=O; 79.0
chloro: CC(C)(Cl)CC=O; C[C](C)Cl + [CH2]C=O; 79.2
methylsulfonyl: CC(C)(CC=O)S(C)(=O)=O; C[C](C)S(C)(=O)=O + [CH2]C=O; 79.4
bromo: CC(C)(Br)CC=O; C[C](C)Br + [CH2]C=O; 79.9
trifluoromethyl: CC(C)(CC=O)C(F)(F)F; C[C](C)C(F)(F)F + [CH2]C=O; 80.4
hydroxymethyl: CC(C)(CO)CC=O; C[C](C)CO + [CH2]C=O; 80.5
aminomethyl: CC(C)(CN)CC=O; C[C](C)CN + [CH2]C=O; 80.6

acetyl: CC#CCOCC(C)=O; CC#CC[O] + [CH2]C(C)=O; 79.6
silyl: CC#CCOC[SiH3]; CC#CC[O] + [CH2][SiH3]; 79.9
H: CC#CCOC; CC#CC[O] + [CH3]; 84.4
ethyl: CC#CCOCCC; CC#CC[O] + [CH2]CC; 86.9
tert-butyl: CC#CCOCC(C)(C)C; CC#CC[O] + [CH2]C(C)(C)C; 87.9
bromo: CC#CCOCBr; CC#CC[O] + [CH2]Br; 88.4

Hydrolysis of the C(=O)-N bond with O

substituent: molecule; product; reaction enthalpy (kcal/mol)
fluoro: O=C(NCF)c1cccc(F)c1; NCF + O=C(O)c1cccc(F)c1; 0.0
chloro: O=C(NCCl)c1cccc(F)c1; NCCl + O=C(O)c1cccc(F)c1; 0.6
bromo: O=C(NCBr)c1cccc(F)c1; NCBr + O=C(O)c1cccc(F)c1; 0.7
cyano: N#CCNC(=O)c1cccc(F)c1; N#CCN + O=C(O)c1cccc(F)c1; 2.4
trifluoromethyl: O=C(NCC(F)(F)F)c1cccc(F)c1; NCC(F)(F)F + O=C(O)c1cccc(F)c1; 2.7
nitro: O=C(NC[N+](=O)[O-])c1cccc(F)c1; NC[N+](=O)[O-] + O=C(O)c1cccc(F)c1; 3.0
methoxy: COCNC(=O)c1cccc(F)c1; COCN + O=C(O)c1cccc(F)c1; 3.6
acetoxy: CC(=O)OCNC(=O)c1cccc(F)c1; CC(=O)OCN + O=C(O)c1cccc(F)c1; 4.4
mercapto: O=C(NCS)c1cccc(F)c1; NCS + O=C(O)c1cccc(F)c1; 4.9
carboxy: O=C(O)CNC(=O)c1cccc(F)c1; NCC(=O)O + O=C(O)c1cccc(F)c1; 5.1
hydroxymethyl: O=C(NCCO)c1cccc(F)c1; NCCO + O=C(O)c1cccc(F)c1; 5.2
vinyl: C=CCNC(=O)c1cccc(F)c1; C=CCN + O=C(O)c1cccc(F)c1; 5.4
dimethylamino: CN(C)CNC(=O)c1cccc(F)c1; CN(C)CN + O=C(O)c1cccc(F)c1; 5.5
methoxycarbonyl: COC(=O)CNC(=O)c1cccc(F)c1; COC(=O)CN + O=C(O)c1cccc(F)c1; 5.7
H: CNC(=O)c1cccc(F)c1; CN + O=C(O)c1cccc(F)c1; 5.9
amino: NCNC(=O)c1cccc(F)c1; NCN + O=C(O)c1cccc(F)c1; 5.9
formyl: O=CCNC(=O)c1cccc(F)c1; NCC=O + O=C(O)c1cccc(F)c1; 5.9
methyl: CCNC(=O)c1cccc(F)c1; CCN + O=C(O)c1cccc(F)c1; 6.1
isopropyl: CC(C)CNC(=O)c1cccc(F)c1; CC(C)CN + O=C(O)c1cccc(F)c1; 6.7
tert-butyl: CC(C)(C)CNC(=O)c1cccc(F)c1; CC(C)(C)CN + O=C(O)c1cccc(F)c1; 6.9